Geometry, calculated (gas phase, Å, at the energy minimum):

26
C12H13Cl
C 1.025 -0.599 -0.955
H 1.692 -0.156 1.653
C 0.143 0.257 -1.834
C -1.499 1.838 -3.437
H 1.327 -1.481 -1.523
H 1.985 -1.499 3.865
H 0.534 -2.325 4.592
H -0.848 -1.644 2.643
C 0.911 -1.524 3.976
C -0.465 1.404 -1.321
H -1.754 3.085 -1.713
H 0.370 -0.965 -3.580
C -0.909 0.704 -3.973
H -0.696 -0.128 4.613
H -1.091 0.438 -5.004
C 0.178 -0.218 3.987
C 0.087 -1.117 2.779
H -0.305 1.672 -0.285
H -0.587 -1.575 0.195
C -1.283 2.199 -2.113
C 0.770 -0.722 1.538
C 0.336 -1.015 0.310
H 1.938 -0.054 -0.704
Cl -2.529 2.816 -4.430
C -0.091 -0.078 -3.164
H 0.759 0.686 3.882

Structure: Clc1ccc(C/C=C/C2CC2)cc1

26
C12H13Cl
H -1.860 2.004 2.419
H 2.959 1.370 1.542
H -0.952 -3.030 -3.247
H 1.588 -1.251 -3.336
C -0.410 1.020 1.185
H -0.577 -2.900 -0.726
C 0.130 2.524 3.010
C -0.477 -2.067 -3.360
C -1.199 -1.161 0.232
H -2.424 0.511 0.717
H -1.408 0.761 -0.685
H -0.736 -1.533 -4.261
C -1.428 0.320 0.313
H -0.180 3.174 3.814
C 0.955 0.846 0.952
C -0.700 -1.824 -0.816
H -1.438 -1.726 1.125
C 0.904 -1.898 -2.809
C -0.269 -1.255 -2.104
H -0.352 -0.185 -2.218
Cl 2.657 3.162 3.720
H 1.280 0.182 0.161
C -0.805 1.861 2.221
C 1.903 1.503 1.725
H 1.359 -2.747 -2.322
C 1.480 2.339 2.750

Structure: Clc1ccc(C/C=C\C2CC2)cc1

29
C15H13Cl
C 0.025 -3.379 1.627
H -0.426 -1.290 1.544
H 1.828 1.503 -1.141
C 0.560 4.657 0.686
C 1.847 4.627 0.165
H 3.294 3.450 -0.901
H -1.717 1.388 0.271
C 2.292 3.484 -0.495
Cl 0.604 -6.017 1.689
H 0.402 -0.051 -1.392
H 0.204 5.537 1.202
C -0.511 -4.651 -0.356
H -1.390 -3.542 -1.960
H -2.441 -0.713 -0.423
C -1.520 -1.016 -0.926
C -0.459 -2.233 1.013
C -0.273 3.553 0.546
C -0.006 -4.583 0.933
C -0.979 -2.272 -0.282
C 1.460 2.383 -0.633
H 2.500 5.481 0.273
H 0.426 -3.347 2.629
C -0.540 0.115 -0.880
C -0.762 1.263 -0.230
H -1.782 -1.241 -1.962
C -0.995 -3.492 -0.954
H -1.276 3.581 0.953
H -0.524 -5.595 -0.880
C 0.159 2.401 -0.116

Structure: Clc1ccc(C/C=C/c2ccccc2)cc1